**Conformers (calculated, gas phase, atoms numbered as in the SMILES, hydrogens last, ±0.4 kJ/mol)**

**CS[C@@H]1CCC[C@@H](/C=C\S(C)(=O)=O)[C@@H]1[C@@H](N)C(C)=O**

| conformer | shape | ΔE (kJ/mol) |
| --- | --- | --- |
| 1 | C1-S2-C3-C4 -88°; C6-C7-C8-C9 -114°; C8-C9-S10-C11 172°; C7-C14-C15-N16 85°; C14-C15-N16-H38 79°; S2 on C3 axial; C8 on C7 equatorial; C15 on C14 equatorial | 0.00 |
| 2 | C1-S2-C3-C4 -87°; C6-C7-C8-C9 -92°; C8-C9-S10-C11 -98°; C7-C14-C15-N16 174°; C14-C15-N16-H38 -55°; S2 on C3 axial; C8 on C7 equatorial; C15 on C14 equatorial | 2.51 |
| 3 | C1-S2-C3-C4 -170°; C6-C7-C8-C9 -167°; C8-C9-S10-C11 146°; C7-C14-C15-N16 -56°; C14-C15-N16-H38 -150°; S2 on C3 equatorial; C8 on C7 axial; C15 on C14 axial | 7.83 |
| 4 | C1-S2-C3-C4 -75°; C6-C7-C8-C9 -143°; C8-C9-S10-C11 75°; C7-C14-C15-N16 -55°; C14-C15-N16-H38 -152°; S2 on C3 equatorial; C8 on C7 axial; C15 on C14 axial | 8.33 |
| 5 | C1-S2-C3-C4 -143°; C6-C7-C8-C9 -129°; C8-C9-S10-C11 147°; C7-C14-C15-N16 71°; C14-C15-N16-H38 -142°; S2 on C3 axial; C8 on C7 equatorial; C15 on C14 equatorial | 15.51 |

**CS[C@@H]1CCC[C@@H](/C=C\S(C)(=O)=O)[C@H]1[C@@H](N)C(C)=O**

| conformer | shape | ΔE (kJ/mol) |
| --- | --- | --- |
| 1 | C1-S2-C3-C4 -63°; C6-C7-C8-C9 -162°; C8-C9-S10-C11 145°; C7-C14-C15-N16 58°; C14-C15-N16-H38 -167°; S2 on C3 axial; C8 on C7 equatorial; C15 on C14 axial | 0.00 |
| 2 | C1-S2-C3-C4 89°; C6-C7-C8-C9 -138°; C8-C9-S10-C11 83°; C7-C14-C15-N16 60°; C14-C15-N16-H38 74°; S2 on C3 axial; C8 on C7 equatorial; C15 on C14 axial | 7.89 |
| 3 | C1-S2-C3-C4 -171°; C6-C7-C8-C9 -136°; C8-C9-S10-C11 79°; C7-C14-C15-N16 -68°; C14-C15-N16-H38 -39°; S2 on C3 axial; C8 on C7 equatorial; C15 on C14 axial | 10.15 |
| 4 | C1-S2-C3-C4 -62°; C6-C7-C8-C9 -147°; C8-C9-S10-C11 81°; C7-C14-C15-N16 -179°; C14-C15-N16-H38 -81°; S2 on C3 axial; C8 on C7 equatorial; C15 on C14 axial | 10.38 |